Bond strengths (computed, gas phase, 298.15 K, from a machine-learned potential, ±2 kJ/mol)

COC(=N)CC(=O)OC:

{"bond": "C-O", "radicals_formed": "COC(=N)C[C]=O + C[O]", "bond_dissociation_enthalpy_kj_per_mol": 423}
{"bond": "C-O", "radicals_formed": "C[O] + COC(=O)C[C]=N", "bond_dissociation_enthalpy_kj_per_mol": 418}
{"bond": "N-H", "radicals_formed": "COC(=[N])CC(=O)OC + [H]", "bond_dissociation_enthalpy_kj_per_mol": 418}
{"bond": "C-H", "radicals_formed": "[CH2]OC(=O)CC(=N)OC + [H]", "bond_dissociation_enthalpy_kj_per_mol": 418}
{"bond": "C-H", "radicals_formed": "[CH2]OC(=N)CC(=O)OC + [H]", "bond_dissociation_enthalpy_kj_per_mol": 415}
{"bond": "C-H", "radicals_formed": "COC(=N)[CH]C(=O)OC + [H]", "bond_dissociation_enthalpy_kj_per_mol": 378}
{"bond": "C-C", "radicals_formed": "CO[C]=N + [CH2]C(=O)OC", "bond_dissociation_enthalpy_kj_per_mol": 375}
{"bond": "C-O", "radicals_formed": "COC(=N)CC([O])=O + [CH3]", "bond_dissociation_enthalpy_kj_per_mol": 374}
{"bond": "C-C", "radicals_formed": "[CH2]C(=N)OC + CO[C]=O", "bond_dissociation_enthalpy_kj_per_mol": 362}
{"bond": "C-O", "radicals_formed": "[CH3] + COC(=O)CC(=N)[O]", "bond_dissociation_enthalpy_kj_per_mol": 332}

C=CC=CCCOC:

{"bond": "C-C", "radicals_formed": "[CH]=C + [CH]=CCCOC", "bond_dissociation_enthalpy_kj_per_mol": 488}
{"bond": "C-H", "radicals_formed": "[CH]=CC=CCCOC + [H]", "bond_dissociation_enthalpy_kj_per_mol": 467}
{"bond": "C-H", "radicals_formed": "C=CC=[C]CCOC + [H]", "bond_dissociation_enthalpy_kj_per_mol": 457}
{"bond": "C-C", "radicals_formed": "[CH]=CC=C + [CH2]COC", "bond_dissociation_enthalpy_kj_per_mol": 429}
{"bond": "C-H", "radicals_formed": "C=C[C]=CCCOC + [H]", "bond_dissociation_enthalpy_kj_per_mol": 428}
{"bond": "C-H", "radicals_formed": "C=[C]C=CCCOC + [H]", "bond_dissociation_enthalpy_kj_per_mol": 423}
{"bond": "C-H", "radicals_formed": "[CH2]OCCC=CC=C + [H]", "bond_dissociation_enthalpy_kj_per_mol": 403}
{"bond": "C-H", "radicals_formed": "C=CC=CC[CH]OC + [H]", "bond_dissociation_enthalpy_kj_per_mol": 398}
{"bond": "C-O", "radicals_formed": "[CH2]CC=CC=C + C[O]", "bond_dissociation_enthalpy_kj_per_mol": 361}
{"bond": "C-O", "radicals_formed": "C=CC=CCC[O] + [CH3]", "bond_dissociation_enthalpy_kj_per_mol": 351}
{"bond": "C-H", "radicals_formed": "C=CC=C[CH]COC + [H]", "bond_dissociation_enthalpy_kj_per_mol": 343}
{"bond": "C-C", "radicals_formed": "[CH2]C=CC=C + [CH2]OC", "bond_dissociation_enthalpy_kj_per_mol": 280}

CCOC(O)(C=CF)Cc1nnc(C=O)s1:

{"bond": "C-F", "radicals_formed": "[CH]=CC(O)(Cc1nnc(C=O)s1)OCC + [F]", "bond_dissociation_enthalpy_kj_per_mol": 520}
{"bond": "C-H", "radicals_formed": "CCOC(O)([C]=CF)Cc1nnc(C=O)s1 + [H]", "bond_dissociation_enthalpy_kj_per_mol": 480}
{"bond": "C-H", "radicals_formed": "CCOC(O)(C=[C]F)Cc1nnc(C=O)s1 + [H]", "bond_dissociation_enthalpy_kj_per_mol": 475}
{"bond": "C-C", "radicals_formed": "[CH2]C(O)(C=CF)OCC + O=Cc1nn[c]s1", "bond_dissociation_enthalpy_kj_per_mol": 465}
{"bond": "O-H", "radicals_formed": "CCOC([O])(C=CF)Cc1nnc(C=O)s1 + [H]", "bond_dissociation_enthalpy_kj_per_mol": 461}
{"bond": "C-H", "radicals_formed": "[CH2]COC(O)(C=CF)Cc1nnc(C=O)s1 + [H]", "bond_dissociation_enthalpy_kj_per_mol": 431}
{"bond": "C-C", "radicals_formed": "CCO[C](O)Cc1nnc(C=O)s1 + [CH]=CF", "bond_dissociation_enthalpy_kj_per_mol": 426}
{"bond": "C-C", "radicals_formed": "CCOC(O)(C=CF)Cc1nn[c]s1 + [CH]=O", "bond_dissociation_enthalpy_kj_per_mol": 409}
{"bond": "C-H", "radicals_formed": "C[CH]OC(O)(C=CF)Cc1nnc(C=O)s1 + [H]", "bond_dissociation_enthalpy_kj_per_mol": 399}
{"bond": "C-H", "radicals_formed": "CCOC(O)(C=CF)Cc1nnc([C]=O)s1 + [H]", "bond_dissociation_enthalpy_kj_per_mol": 390}
{"bond": "C-H", "radicals_formed": "CCOC(O)([CH]c1nnc(C=O)s1)C=CF + [H]", "bond_dissociation_enthalpy_kj_per_mol": 383}
{"bond": "C-O", "radicals_formed": "[CH2]C + [O]C(O)(C=CF)Cc1nnc(C=O)s1", "bond_dissociation_enthalpy_kj_per_mol": 373}
{"bond": "C-O", "radicals_formed": "CCO[C](C=CF)Cc1nnc(C=O)s1 + [OH]", "bond_dissociation_enthalpy_kj_per_mol": 372}
{"bond": "C-C", "radicals_formed": "[CH3] + [CH2]OC(O)(C=CF)Cc1nnc(C=O)s1", "bond_dissociation_enthalpy_kj_per_mol": 368}
{"bond": "C-O", "radicals_formed": "CC[O] + O=Cc1nnc(C[C](O)C=CF)s1", "bond_dissociation_enthalpy_kj_per_mol": 322}
{"bond": "C-C", "radicals_formed": "CCO[C](O)C=CF + [CH2]c1nnc(C=O)s1", "bond_dissociation_enthalpy_kj_per_mol": 290}